Acidities (computed, isolated molecules, 298.15 K, from a machine-learned potential, ±0.5 kcal/mol):

**CBCC#N**

ion formed  atom  deprotonation enthalpy (kcal/mol)
CB[CH-]C#N  C     336.8

**COC(=O)CP(=O)(OC)OC**

ion formed               atom  deprotonation enthalpy (kcal/mol)
COC(=O)[CH-]P(=O)(OC)OC  C     345.2

**CCC1CCCC(S(C)(=O)=O)O1**

ion formed                   atom  deprotonation enthalpy (kcal/mol)
[CH2-]S(=O)(=O)C1CCCC(CC)O1  C     365.7
CCC1CCC[C-](S(C)(=O)=O)O1    C     372.6

**O=C1CC(C(F)F)N1**

ion formed           atom  deprotonation enthalpy (kcal/mol)
O=C1CC(C(F)F)[N-]1   N     349.0
O=C1[CH-]C(C(F)F)N1  C     363.5

**CC(=O)NN1CCC(CN)CC1**

ion formed                atom  deprotonation enthalpy (kcal/mol)
CC(=O)[N-]N1CCC(CN)CC1    N     355.7
[CH2-]C(=O)NN1CCC(CN)CC1  C     375.1
CC(=O)NN1CCC(C[NH-])CC1   N     387.8